## Calculated heats of reaction (gas phase, 298.15 K, from a machine-learned potential, ±0.5 kcal/mol)

reaction: reaction enthalpy (kcal/mol)
O=[N+]([O-])c1c[nH]nn1 + water (O) = c1c[nH]nn1 + nitric acid (O[N+](=O)[O-]): 23.6
Clc1c[nH]nn1 + hydrogen chloride (Cl) = c1c[nH]nn1 + chlorine (ClCl): 25.5
O=[N+]([O-])c1cnn[nH]1 + water (O) = c1c[nH]nn1 + nitric acid (O[N+](=O)[O-]): 22.5
Clc1cnn[nH]1 + hydrogen chloride (Cl) = c1c[nH]nn1 + chlorine (ClCl): 24.1